# Proton affinities (calculated, gas phase, 298.15 K, machine-learned potential, ±0.5 kcal/mol)

## C#CCCC(O)(O)CC#N

| ion formed | atom | proton affinity (kcal/mol) |
| --- | --- | --- |
| C#CCCC(O)(O)CC#[NH+] | N | 193.0 |
| C#CCCC(O)([OH2+])CC#N | O | 191.4 |

## C#CCCC(O)(O)NC(C)=O

| ion formed | atom | proton affinity (kcal/mol) |
| --- | --- | --- |
| C#CCCC(O)(O)NC(C)=[OH+] | O | 209.4 |

## C=C(C)CC(O)(O)C(N)=O

| ion formed | atom | proton affinity (kcal/mol) |
| --- | --- | --- |
| C=C(C)CC(O)(O)C(N)=[OH+] | O | 211.5 |

## C=C(C)CC(O)(O)CF

| ion formed | atom | proton affinity (kcal/mol) |
| --- | --- | --- |
| C=C(C)CC(O)([OH2+])CF | O | 188.5 |